Computed bond strengths of COC(=O)C(N)OC (isolated molecules, 298.15 K, from a machine-learned potential, ±0.02 eV):

bond,radicals formed,bond dissociation enthalpy (eV)
C-O,[CH3] + COC(N)C([O])=O,3.838
C-O,C[O] + COC(N)[C]=O,4.305
C-C,CO[C]=O + CO[CH]N,3.734
C-N,CO[CH]C(=O)OC + [NH2],3.430
C-O,COC(=O)[CH]N + C[O],2.996
C-O,COC(=O)C(N)[O] + [CH3],3.679
C-H,[CH2]OC(=O)C(N)OC + [H],4.325
C-H,CO[C](N)C(=O)OC + [H],3.561
N-H,COC(=O)C([NH])OC + [H],4.489
C-H,[CH2]OC(N)C(=O)OC + [H],4.185